**Vibrations, calculated (gas phase, harmonic)**

**C#CC[C@@H]1CC[C@H]1P(C)C, C9H15P**

Harmonic vibrations (cm^-1): 37, 45, 96, 130, 140, 190, 201, 206, 231, 251, 312, 334, 367, 374, 533, 640, 645, 655, 685, 711, 728, 781, 822, 865, 882, 900, 906, 935, 950, 963, 992, 1030, 1067, 1100, 1136, 1197, 1221, 1247, 1261, 1268, 1278, 1313, 1318, 1328, 1339, 1389, 1464, 1468, 1474, 1477, 1482, 1486, 1506, 2173, 3021, 3024, 3030, 3035, 3051, 3055, 3062, 3076, 3110, 3111, 3114, 3122, 3124, 3127, 3463
Zero-point energy: 134.5 kcal/mol
Entropy at 298.15 K (vibrations below 60 cm^-1 counted as 60): 456.5 J/(mol K)
Rotational constants (GHz): 1.583, 0.773, 0.650

**C#CC[C@@H]1CC[C@H]1[SiH3], C7H12Si**

Harmonic vibrations (cm^-1): 58, 98, 110, 141, 160, 240, 296, 335, 368, 502, 602, 628, 641, 650, 661, 736, 790, 878, 900, 923, 943, 947, 963, 964, 982, 1019, 1062, 1096, 1134, 1196, 1222, 1248, 1262, 1271, 1279, 1322, 1338, 1388, 1474, 1487, 1508, 2173, 2234, 2236, 2243, 3031, 3042, 3050, 3057, 3060, 3076, 3114, 3127, 3463
Zero-point energy: 102.5 kcal/mol
Entropy at 298.15 K (vibrations below 60 cm^-1 counted as 60): 403.3 J/(mol K)
Rotational constants (GHz): 2.467, 1.100, 0.939